## Bond lengths and angles, calculated (gas phase, atoms numbered as in the SMILES, hydrogens last)

### CC(C)(C)/C(=C/Br)C1CC1

bond	length (Å)
C1-C2	1.528
C2-C3	1.534
C2-C4	1.533
C2-C5	1.534
C5=C6	1.336
C6-Br7	1.890
C5-C8	1.492
C8-C9	1.502
C9-C10	1.498
C10-C8	1.512

angle	value (degrees)
C1-C2-C3	107.7
C1-C2-C4	108.1
C1-C2-C5	112.6
C3-C2-C4	108.7
C3-C2-C5	111.4
C4-C2-C5	108.3
C2-C5-C6	119.3
C2-C5-C8	117.9
C6-C5-C8	122.5
C5-C6-Br7	125.9
C5-C8-C9	122.8
C5-C8-C10	122.7
C9-C8-C10	59.6
C8-C9-C10	60.5

### CS[C@H]1CC[C@@](N(C)C)([N+](=O)[O-])C1

bond	length (Å)
C1-S2	1.799
S2-C3	1.814
C3-C4	1.528
C4-C5	1.537
C5-C6	1.539
C6-N7	1.435
N7-C8	1.458
N7-C9	1.459
C6-N10	1.574
N10=O11	1.220
N10-O12	1.225
C6-C13	1.528
C13-C3	1.525

angle	value (degrees)
C1-S2-C3	101.1
S2-C3-C4	107.5
S2-C3-C13	114.1
C4-C3-C13	101.9
C3-C4-C5	104.6
C4-C5-C6	105.8
C5-C6-N7	113.7
C5-C6-N10	109.2
C5-C6-C13	105.7
N7-C6-N10	106.4
N7-C6-C13	113.3
N10-C6-C13	108.4
C6-N7-C8	115.4
C6-N7-C9	115.1

### N#Cc1ccc(/C=C\S)cc1

bond	length (Å)
N1#C2	1.158
C2-C3	1.433
C3:C4	1.395
C4:C5	1.387
C5:C6	1.400
C6-C7	1.463
C7=C8	1.343
C8-S9	1.752
C6:C10	1.402
C10:C11	1.384
C11:C3	1.397

angle	value (degrees)
N1-C2-C3	179.8
C2-C3-C4	120.1
C2-C3-C11	120.0
C4-C3-C11	119.9
C3-C4-C5	120.0
C4-C5-C6	120.9
C5-C6-C7	123.5
C5-C6-C10	118.3
C7-C6-C10	118.3
C6-C7-C8	128.9
C7-C8-S9	126.8
C6-C10-C11	121.3
C10-C11-C3	119.6

### C=CCBOC

bond	length (Å)
C1=C2	1.333
C2-C3	1.495
C3-B4	1.570
B4-O5	1.345
O5-C6	1.420

angle	value (degrees)
C1-C2-C3	124.7
C2-C3-B4	115.9
C3-B4-O5	119.5
B4-O5-C6	121.5

### CC(Br)=C=O

bond	length (Å)
C1-C2	1.494
C2-Br3	1.891
C2=C4	1.313
C4=O5	1.164

angle	value (degrees)
C1-C2-Br3	119.5
C1-C2-C4	125.4
Br3-C2-C4	115.2
C2-C4-O5	179.8

### CC(=O)N(CO)c1cc(OC(F)(F)F)c(NO)cc1/C=N\O

bond	length (Å)
C1-C2	1.505
C2=O3	1.222
C2-N4	1.373
N4-C5	1.458
C5-O6	1.402
N4-C7	1.423
C7:C8	1.391
C8:C9	1.380
C9-O10	1.401
O10-C11	1.350
C11-F12	1.317
C11-F13	1.330
C11-F14	1.337
C9:C15	1.396
C15-N16	1.402
N16-O17	1.417
C15:C18	1.390
C18:C19	1.396
C19-C20	1.475
C20=N21	1.280
N21-O22	1.400
C19:C7	1.401

angle	value (degrees)
C1-C2-O3	122.6
C1-C2-N4	117.5
O3-C2-N4	119.9
C2-N4-C5	115.8
C2-N4-C7	123.1
C5-N4-C7	119.8
N4-C5-O6	112.6
N4-C7-C8	119.0
N4-C7-C19	121.2
C8-C7-C19	119.9
C7-C8-C9	119.6
C8-C9-O10	120.3
C8-C9-C15	121.7
O10-C9-C15	117.8